Tautomers, calculated (isolated molecules, 298.15 K, ±1.5 kJ/mol):

tautomer A	tautomer B	ΔH (A to B) (kJ/mol)	ΔG (A to B) (kJ/mol)
CC(C)CC=CCC=O	CC(C)CC=CC=CO	16	17
C=CC(C=O)OC	C=CC(=CO)OC	1	4
CC(=O)C1CC1NN	C=C(O)C1CC1NN	49	53
CC(=O)C1CC1NN	CC(O)=C1CC1NN	91	93